Geometry and vibrations (computed, isolated molecules, Å, at the energy minimum)

C=C/C=C/[C@@H](C=O)OC=C, C8H10O2:

20
C=C/C=C/[C@@H](C=O)OC=C
C -0.02 0.09 3.69
H 0.01 -0.99 3.79
H -0.47 1.55 -0.06
H -2.48 0.28 -2.29
C -2.12 -0.43 -1.53
C -0.43 0.47 0.05
H -0.19 1.74 2.40
O -0.07 0.31 -2.35
H 1.59 0.75 -3.38
H -0.25 -1.34 -1.10
C 2.16 -0.27 -1.63
O -2.85 -1.21 -0.98
H -0.26 -1.18 1.33
H 0.07 0.68 4.58
C -0.29 -0.10 1.25
H 3.21 -0.23 -1.89
C -0.16 0.66 2.48
H 1.89 -0.74 -0.69
C 1.28 0.27 -2.47
C -0.64 -0.32 -1.21

Harmonic vibrations (cm^-1): 31, 51, 86, 122, 138, 156, 175, 211, 295, 361, 403, 434, 502, 560, 623, 664, 712, 844, 853, 930, 931, 961, 972, 981, 989, 1030, 1038, 1092, 1135, 1194, 1238, 1255, 1298, 1314, 1325, 1347, 1360, 1397, 1447, 1459, 1650, 1681, 1704, 1791, 2957, 3043, 3143, 3150, 3157, 3163, 3183, 3211, 3247, 3278
Zero-point energy: 420 kJ/mol
Entropy at 298.15 K (vibrations below 60 cm^-1 counted as 60): 438.7 J/(mol K)
Rotational constants (GHz): 1.570, 0.846, 0.592

C=C/C=C/[C@@H](Cc1ccccc1)OC=C, C14H16O:

31
C=C/C=C/[C@@H](Cc1ccccc1)OC=C
C -3.15 -0.67 2.01
C -1.42 0.37 -0.23
C 3.37 -0.58 0.71
H 4.00 -1.40 1.02
H -2.10 1.20 -0.36
H 3.23 1.91 -1.58
C -0.91 -0.26 -1.30
C -0.67 -0.48 -3.74
H -4.12 -2.38 1.34
C 2.94 1.29 -0.75
H -0.23 -1.09 -1.16
H -0.91 -0.18 -4.74
H -0.27 2.01 1.58
C 1.36 0.74 1.00
C 2.18 -0.32 1.38
C -1.21 0.12 -2.67
H -0.70 -0.99 1.25
C 1.76 1.54 -0.07
C -1.05 0.05 1.18
H -1.92 0.93 -2.81
O -2.15 0.24 2.06
H -2.52 -2.02 0.48
H 0.04 -1.29 -3.62
C 3.75 0.22 -0.36
H 1.12 2.36 -0.38
C -3.25 -1.75 1.23
H -3.92 -0.42 2.73
H 1.89 -0.94 2.22
H 4.68 0.03 -0.88
H 0.15 0.78 2.77
C 0.05 0.97 1.70

Harmonic vibrations (cm^-1): 26, 32, 47, 69, 94, 122, 152, 158, 175, 216, 270, 289, 354, 375, 411, 420, 438, 517, 552, 597, 621, 629, 668, 711, 711, 765, 830, 835, 854, 858, 902, 924, 928, 957, 972, 975, 986, 991, 1004, 1019, 1021, 1032, 1050, 1052, 1107, 1139, 1164, 1174, 1199, 1220, 1229, 1240, 1271, 1310, 1317, 1323, 1332, 1352, 1360, 1373, 1378, 1448, 1459, 1488, 1494, 1534, 1633, 1651, 1655, 1678, 1709, 3020, 3051, 3104, 3134, 3146, 3148, 3158, 3166, 3176, 3182, 3186, 3196, 3204, 3207, 3245, 3279
Zero-point energy: 685 kJ/mol
Entropy at 298.15 K (vibrations below 60 cm^-1 counted as 60): 512.0 J/(mol K)
Rotational constants (GHz): 0.740, 0.425, 0.310

C=C/C=C\[C@@H](Cc1ccccc1)OC=C, C14H16O:

31
C=C/C=C\[C@@H](Cc1ccccc1)OC=C
C -0.93 -2.28 2.14
H -1.41 2.11 1.14
H -0.03 -0.92 -1.30
C 0.26 1.56 -0.05
H -2.43 -3.66 1.45
H 1.02 4.49 -1.37
C 1.88 -0.36 -0.39
H 0.69 -3.10 -2.10
C -2.26 -0.38 0.61
H -2.78 0.36 0.02
C 0.99 -1.25 -1.13
H 1.17 1.62 -2.51
C -2.73 -1.69 0.65
C -0.59 1.39 1.21
O 0.47 2.97 -0.18
C 1.37 -2.45 -1.57
H -3.62 -1.96 0.10
H -0.30 1.21 -0.91
C -1.12 -0.01 1.33
C -2.06 -2.64 1.42
H 0.01 1.65 2.08
H -0.41 -3.02 2.73
C 1.58 0.86 0.07
C 0.92 3.41 -1.38
H 2.34 1.42 0.61
H 1.56 3.22 -3.34
H 2.37 -2.82 -1.39
H 0.42 -0.69 2.65
H 2.88 -0.75 -0.21
C -0.47 -0.97 2.09
C 1.23 2.69 -2.47

Harmonic vibrations (cm^-1): 37, 37, 54, 68, 108, 123, 141, 169, 204, 223, 281, 322, 353, 371, 411, 418, 458, 512, 593, 606, 629, 664, 684, 711, 712, 766, 804, 830, 838, 858, 874, 926, 927, 935, 975, 982, 986, 991, 1004, 1016, 1020, 1024, 1044, 1050, 1099, 1116, 1155, 1173, 1199, 1211, 1229, 1239, 1268, 1314, 1323, 1332, 1352, 1355, 1364, 1376, 1404, 1449, 1474, 1488, 1496, 1534, 1632, 1641, 1655, 1677, 1702, 3035, 3052, 3105, 3145, 3146, 3164, 3166, 3174, 3176, 3179, 3186, 3195, 3204, 3207, 3243, 3274
Zero-point energy: 686 kJ/mol
Entropy at 298.15 K (vibrations below 60 cm^-1 counted as 60): 506.6 J/(mol K)
Rotational constants (GHz): 0.930, 0.420, 0.347

C=C/C=C\[C@@H](O)OC=C, C7H10O2:

19
C=C/C=C\[C@@H](O)OC=C
H 1.64 -1.62 -0.16
C 0.50 0.24 -0.45
H 0.31 2.99 -3.21
C 1.27 1.35 -2.39
C -0.03 -1.65 1.12
H 1.28 1.16 1.05
H 0.24 -2.62 1.52
H -2.92 -1.23 2.93
H -0.49 0.29 -0.91
C -1.25 -1.06 1.65
H -0.34 2.46 -1.56
C 0.35 2.31 -2.37
C -2.02 -1.68 2.55
H -1.53 -0.07 1.30
O 1.47 0.37 -1.46
H -1.75 -2.66 2.93
O 0.53 1.30 0.46
C 0.76 -1.10 0.19
H 1.98 1.25 -3.19

Harmonic vibrations (cm^-1): 35, 100, 114, 134, 189, 233, 264, 326, 343, 377, 472, 554, 625, 676, 706, 718, 794, 855, 922, 936, 967, 984, 987, 990, 1029, 1038, 1109, 1184, 1228, 1257, 1278, 1326, 1353, 1371, 1408, 1442, 1450, 1478, 1640, 1681, 1700, 3056, 3148, 3158, 3180, 3184, 3199, 3210, 3245, 3278, 3818
Zero-point energy: 411 kJ/mol
Entropy at 298.15 K (vibrations below 60 cm^-1 counted as 60): 406.6 J/(mol K)
Rotational constants (GHz): 4.187, 0.766, 0.703